# Effects of one substituent, calculated (gas phase, 298.15 K, ±2 kJ/mol)

## Addition of methanol to the carbonyl group with CO

substituent	molecule	product	reaction enthalpy (kJ/mol)
hydroxy	CC(=O)OCC(=O)C(O)O	COC(O)(COC(C)=O)C(O)O	-51.3
H	CC(=O)OCC(=O)CO	COC(O)(CO)COC(C)=O	-49.3
methoxycarbonyl	COC(=O)C(O)C(=O)COC(C)=O	COC(=O)C(O)C(O)(COC(C)=O)OC	-44.2
carbamoyl	CC(=O)OCC(=O)C(O)C(N)=O	COC(O)(COC(C)=O)C(O)C(N)=O	-41.5
ethyl	CCC(O)C(=O)COC(C)=O	CCC(O)C(O)(COC(C)=O)OC	-35.4
hydroxymethyl	CC(=O)OCC(=O)C(O)CO	COC(O)(COC(C)=O)C(O)CO	-30.7

## Bond dissociation enthalpy

substituent	molecule	product	bond dissociation enthalpy (kJ/mol)
4-chlorophenyl	C=CCc1ccc(Cl)cc1	C=C[CH]c1ccc(Cl)cc1 + [H]	327.2
methoxycarbonyl	C=CCC(=O)OC	C=C[CH]C(=O)OC + [H]	340.7
phenoxy	C=CCOc1ccccc1	C=C[CH]Oc1ccccc1 + [H]	342.1
mercapto	C=CCS	C=C[CH]S + [H]	344.1
chloro	C=CCCl	C=C[CH]Cl + [H]	350.8
methyl	C=CCC	C=C[CH]C + [H]	353.1
silyl	C=CC[SiH3]	C=C[CH][SiH3] + [H]	357.2
ethyl	C=CCCC	C=C[CH]CC + [H]	357.9

substituent	molecule	product	bond dissociation enthalpy (kJ/mol)
methoxy	COc1ccncc1C(N)=O	COc1[c]cncc1C(N)=O + [H]	471.2
aminomethyl	NCc1ccncc1C(N)=O	NCc1[c]cncc1C(N)=O + [H]	472.1
ethyl	CCc1ccncc1C(N)=O	CCc1[c]cncc1C(N)=O + [H]	473.9
benzyl	NC(=O)c1cnccc1Cc1ccccc1	NC(=O)c1cnc[c]c1Cc1ccccc1 + [H]	474.2
trifluoromethyl	NC(=O)c1cnccc1C(F)(F)F	NC(=O)c1cnc[c]c1C(F)(F)F + [H]	479.2
hydroxy	NC(=O)c1cnccc1O	NC(=O)c1cnc[c]c1O + [H]	484.0
fluoro	NC(=O)c1cnccc1F	NC(=O)c1cnc[c]c1F + [H]	484.4
nitro	NC(=O)c1cnccc1[N+](=O)[O-]	NC(=O)c1cnc[c]c1[N+](=O)[O-] + [H]	484.4